Tautomeric equilibria (calculated, gas phase, 298.15 K, ±0.018 to 0.04 eV)

tautomer A: tautomer B; ΔH (A to B) (eV); ΔG (A to B) (eV); B at equilibrium (%)
- N=C(O)CN=CCCN: NCCC=NCC(N)=O; -0.548; -0.548; >99
- NCCC=NC=C(N)O: NCCC=NCC(N)=O; -0.665; -0.688; >99
- C=C(O)Nc1c(C(C)C)sc(O)c1S(=O)(=O)Nc1c[nH]c(=O)cn1: CC(=O)Nc1c(C(C)C)sc(O)c1S(=O)(=O)Nc1cnc(O)cn1; -1.231; -1.232; >99
- CC(=O)Nc1c(C(C)C)sc(O)c1S(=O)(=O)N=C1C=NC(=O)CN1: CC(=O)Nc1c(C(C)C)sc(O)c1S(=O)(=O)Nc1cnc(O)cn1; -0.768; -0.712; >99
- CC(O)=Nc1c(C(C)C)sc(O)c1S(=O)(=O)N=c1cnc(O)c[nH]1: CC(=O)Nc1c(C(C)C)sc(O)c1S(=O)(=O)Nc1cnc(O)cn1; -0.769; -0.784; >99
- C=C(O)Nc1c(C(C)C)sc(O)c1S(=O)(=O)N=c1cnc(O)c[nH]1: CC(=O)Nc1c(C(C)C)sc(O)c1S(=O)(=O)Nc1cnc(O)cn1; -1.375; -1.418; >99
- N#CN1CCC(c2ccccc2)C=C1O: N#CN1CCC(c2ccccc2)CC1=O; -0.805; -0.797; >99
- CC(O)=C1CCN(Br)C1: CC(=O)C1CCN(Br)C1; -0.408; -0.418; >99
- C=C(O)C1CCN(Br)C1: CC(=O)C1CCN(Br)C1; -0.409; -0.465; >99